Computed enthalpies of homolysis (gas phase, 298.15 K, some bonds left out, from a machine-learned potential, ±2 kJ/mol)

**CCOc1cncs1**

{"bond": "C-C", "radicals_formed": "methyl radical, [CH3] + [CH2]Oc1cncs1", "enthalpy_of_homolysis_kj_per_mol": 377.2}
{"bond": "C-O", "radicals_formed": "ethyl radical, [CH2]C + [O]c1cncs1", "enthalpy_of_homolysis_kj_per_mol": 227.1}
{"bond": "C-O", "radicals_formed": "CC[O] + [c]1cncs1", "enthalpy_of_homolysis_kj_per_mol": 430.8}
{"bond": "C-H", "radicals_formed": "[CH2]COc1cncs1 + hydrogen atom, [H]", "enthalpy_of_homolysis_kj_per_mol": 431.0}
{"bond": "C-H", "radicals_formed": "C[CH]Oc1cncs1 + hydrogen atom, [H]", "enthalpy_of_homolysis_kj_per_mol": 406.1}
{"bond": "C-H", "radicals_formed": "CCOc1[c]ncs1 + hydrogen atom, [H]", "enthalpy_of_homolysis_kj_per_mol": 479.4}
{"bond": "C-H", "radicals_formed": "CCOc1cn[c]s1 + hydrogen atom, [H]", "enthalpy_of_homolysis_kj_per_mol": 461.7}

**CCOc1cnnc(C(=O)Nc2c[nH]nc2C#N)n1**

{"bond": "C-O", "radicals_formed": "ethyl radical, [CH2]C + N#Cc1n[nH]cc1NC(=O)c1nncc([O])n1", "enthalpy_of_homolysis_kj_per_mol": 336.9}
{"bond": "C-O", "radicals_formed": "CC[O] + N#Cc1n[nH]cc1NC(=O)c1n[c]cnn1", "enthalpy_of_homolysis_kj_per_mol": 450.1}
{"bond": "C-C", "radicals_formed": "CCOc1cnn[c]n1 + N#Cc1n[nH]cc1N[C]=O", "enthalpy_of_homolysis_kj_per_mol": 422.4}
{"bond": "C-N", "radicals_formed": "CCOc1cnnc([C]=O)n1 + N#Cc1n[nH]cc1[NH]", "enthalpy_of_homolysis_kj_per_mol": 384.5}
{"bond": "C-N", "radicals_formed": "CCOc1cnnc(C([NH])=O)n1 + N#Cc1[c]c[nH]n1", "enthalpy_of_homolysis_kj_per_mol": 515.9}
{"bond": "C-C", "radicals_formed": "CCOc1cnnc(C(=O)Nc2[c]n[nH]c2)n1 + [C]#N", "enthalpy_of_homolysis_kj_per_mol": 577.6}
{"bond": "C-H", "radicals_formed": "[CH2]COc1cnnc(C(=O)Nc2c[nH]nc2C#N)n1 + hydrogen atom, [H]", "enthalpy_of_homolysis_kj_per_mol": 429.7}
{"bond": "C-H", "radicals_formed": "C[CH]Oc1cnnc(C(=O)Nc2c[nH]nc2C#N)n1 + hydrogen atom, [H]", "enthalpy_of_homolysis_kj_per_mol": 410.3}
{"bond": "C-H", "radicals_formed": "CCOc1[c]nnc(C(=O)Nc2c[nH]nc2C#N)n1 + hydrogen atom, [H]", "enthalpy_of_homolysis_kj_per_mol": 458.9}
{"bond": "N-H", "radicals_formed": "CCOc1cnnc(C(=O)[N]c2c[nH]nc2C#N)n1 + hydrogen atom, [H]", "enthalpy_of_homolysis_kj_per_mol": 433.0}
{"bond": "C-H", "radicals_formed": "CCOc1cnnc(C(=O)Nc2[c][nH]nc2C#N)n1 + hydrogen atom, [H]", "enthalpy_of_homolysis_kj_per_mol": 508.2}
{"bond": "N-H", "radicals_formed": "CCOc1cnnc(C(=O)NC2=C[N]N=C2C#N)n1 + hydrogen atom, [H]", "enthalpy_of_homolysis_kj_per_mol": 424.0}

**CCOc1cnnnc1**

{"bond": "C-C", "radicals_formed": "methyl radical, [CH3] + [CH2]Oc1cnnnc1", "enthalpy_of_homolysis_kj_per_mol": 380.1}
{"bond": "C-O", "radicals_formed": "ethyl radical, [CH2]C + [O]c1cnnnc1", "enthalpy_of_homolysis_kj_per_mol": 313.6}
{"bond": "C-O", "radicals_formed": "CC[O] + [c]1cnnnc1", "enthalpy_of_homolysis_kj_per_mol": 426.7}
{"bond": "C-H", "radicals_formed": "[CH2]COc1cnnnc1 + hydrogen atom, [H]", "enthalpy_of_homolysis_kj_per_mol": 431.3}
{"bond": "C-H", "radicals_formed": "C[CH]Oc1cnnnc1 + hydrogen atom, [H]", "enthalpy_of_homolysis_kj_per_mol": 407.8}
{"bond": "C-H", "radicals_formed": "CCOc1[c]nnnc1 + hydrogen atom, [H]", "enthalpy_of_homolysis_kj_per_mol": 441.3}

**CCOc1cnoc1**

{"bond": "C-C", "radicals_formed": "methyl radical, [CH3] + [CH2]Oc1cnoc1", "enthalpy_of_homolysis_kj_per_mol": 376.5}
{"bond": "C-O", "radicals_formed": "ethyl radical, [CH2]C + [O]c1cnoc1", "enthalpy_of_homolysis_kj_per_mol": 270.6}
{"bond": "C-O", "radicals_formed": "CC[O] + [c]1cnoc1", "enthalpy_of_homolysis_kj_per_mol": 440.6}
{"bond": "C-H", "radicals_formed": "[CH2]COc1cnoc1 + hydrogen atom, [H]", "enthalpy_of_homolysis_kj_per_mol": 431.0}
{"bond": "C-H", "radicals_formed": "C[CH]Oc1cnoc1 + hydrogen atom, [H]", "enthalpy_of_homolysis_kj_per_mol": 405.8}
{"bond": "C-H", "radicals_formed": "CCOc1[c]noc1 + hydrogen atom, [H]", "enthalpy_of_homolysis_kj_per_mol": 493.4}
{"bond": "C-H", "radicals_formed": "CCOc1[c]onc1 + hydrogen atom, [H]", "enthalpy_of_homolysis_kj_per_mol": 500.5}